Computed electron affinities of radicals (gas phase, 298.15 K, from a machine-learned potential, ±2 kJ/mol)

{"radical": "C[C](CCC(C)(C)C)C(N)=O", "anion": "C[C-](CCC(C)(C)C)C(N)=O", "electron_affinity_kj_per_mol": 124}
{"radical": "C[C](CCC(C)(C)C)C(=O)O", "anion": "C[C-](CCC(C)(C)C)C(=O)O", "electron_affinity_kj_per_mol": 153}
{"radical": "C[C](CCC(F)(F)F)C(N)=O", "anion": "C[C-](CCC(F)(F)F)C(N)=O", "electron_affinity_kj_per_mol": 156}
{"radical": "CC(C[CH]C(=O)O)c1ccccc1", "anion": "CC(C[CH-]C(=O)O)c1ccccc1", "electron_affinity_kj_per_mol": 182}
{"radical": "CC(C[CH]C(=O)O)[N+](=O)[O-]", "anion": "CC(C[CH-]C(=O)O)[N+](=O)[O-]", "electron_affinity_kj_per_mol": 222}
{"radical": "C[C](CCC(=O)O)S(C)(=O)=O", "anion": "C[C-](CCC(=O)O)S(C)(=O)=O", "electron_affinity_kj_per_mol": 223}
{"radical": "CC(C[CH]C(=O)O)S(C)(=O)=O", "anion": "CC(C[CH-]C(=O)O)S(C)(=O)=O", "electron_affinity_kj_per_mol": 227}
{"radical": "[CH2]S(=O)(=O)C(C)CCC(=O)O", "anion": "[CH2-]S(=O)(=O)C(C)CCC(=O)O", "electron_affinity_kj_per_mol": 265}
{"radical": "CC(CCC(C)(C)C)C([NH])=O", "anion": "CC(CCC(C)(C)C)C([NH-])=O", "electron_affinity_kj_per_mol": 284}
{"radical": "CC(CCC(F)(F)F)C([NH])=O", "anion": "CC(CCC(F)(F)F)C([NH-])=O", "electron_affinity_kj_per_mol": 311}
{"radical": "CC(CCC(C)(C)C)C([O])=O", "anion": "CC(CCC(C)(C)C)C(=O)[O-]", "electron_affinity_kj_per_mol": 332}
{"radical": "CC(CCC([O])=O)c1ccccc1", "anion": "CC(CCC(=O)[O-])c1ccccc1", "electron_affinity_kj_per_mol": 338}
{"radical": "CC(CCC([O])=O)[N+](=O)[O-]", "anion": "CC(CCC(=O)[O-])[N+](=O)[O-]", "electron_affinity_kj_per_mol": 368}
{"radical": "CC(CCC([O])=O)S(C)(=O)=O", "anion": "CC(CCC(=O)[O-])S(C)(=O)=O", "electron_affinity_kj_per_mol": 383}
{"radical": "CC(CCC(=O)O)OS([O])(=O)=O", "anion": "CC(CCC(=O)O)OS(=O)(=O)[O-]", "electron_affinity_kj_per_mol": 475}